## Computed conformers (gas phase, atoms numbered as in the SMILES, hydrogens last, ±0.1 kcal/mol)

### NS(=O)(=O)c1ccc(OCc2ccsc2)cc1

conformer: shape, energy above the lowest (kcal/mol)
1: H18-N1-S2-O3 -7°; N1-S2-C5-C6 85°; C7-C8-O9-C10 179°; C8-O9-C10-C11 72°; O9-C10-C11-C12 38°, 0.00
2: H18-N1-S2-O3 11°; N1-S2-C5-C6 100°; C7-C8-O9-C10 2°; C8-O9-C10-C11 71°; O9-C10-C11-C12 38°, 0.03
3: H18-N1-S2-O3 0°; N1-S2-C5-C6 89°; C7-C8-O9-C10 179°; C8-O9-C10-C11 -179°; O9-C10-C11-C12 63°, 0.29
4: H18-N1-S2-O3 -5°; N1-S2-C5-C6 87°; C7-C8-O9-C10 -178°; C8-O9-C10-C11 177°; O9-C10-C11-C12 -62°, 0.29

### C[C@@H](CC1CC1)CC(C)(C)C

1: C1-C2-C3-C4 -167°; C2-C3-C4-C5 152°; C1-C2-C7-C8 101°; C2-C7-C8-C9 -175°, 0.00
2: C1-C2-C3-C4 -67°; C2-C3-C4-C5 -151°; C1-C2-C7-C8 135°; C2-C7-C8-C9 175°, 0.28
3: C1-C2-C3-C4 -60°; C2-C3-C4-C5 -148°; C1-C2-C7-C8 102°; C2-C7-C8-C9 -175°, 0.35
4: C1-C2-C3-C4 -169°; C2-C3-C4-C5 -96°; C1-C2-C7-C8 100°; C2-C7-C8-C9 67°, 0.49
5: C1-C2-C3-C4 -66°; C2-C3-C4-C5 163°; C1-C2-C7-C8 136°; C2-C7-C8-C9 175°, 0.61

### CC(C)(C)[C@@H]1C[C@H](N)C(=O)O1

1: C1-C2-C5-C6 -60°; C6-C7-N8-H25 -60°, 0.00
2: C1-C2-C5-C6 -179°; C6-C7-N8-H25 47°, 2.91

### C[Si](C)(CS(=O)(=O)c1nnon1)c1nnnc(C#N)c1Cl

1: C1-Si2-C4-S5 73°; Si2-C4-S5-O6 -158°; C4-S5-C8-N9 60°; C1-Si2-C13-N14 180°, 0.00
2: C1-Si2-C4-S5 174°; Si2-C4-S5-O6 52°; C4-S5-C8-N9 179°; C1-Si2-C13-N14 55°, 0.20
3: C1-Si2-C4-S5 173°; Si2-C4-S5-O6 52°; C4-S5-C8-N9 -180°; C1-Si2-C13-N14 58°, 0.21
4: C1-Si2-C4-S5 -59°; Si2-C4-S5-O6 -64°; C4-S5-C8-N9 -176°; C1-Si2-C13-N14 -118°, 0.47
5: C1-Si2-C4-S5 69°; Si2-C4-S5-O6 -66°; C4-S5-C8-N9 179°; C1-Si2-C13-N14 7°, 0.47